Effects of one substituent, calculated (gas phase, 298.15 K, from a machine-learned potential, ±2 kJ/mol)

**Bond dissociation enthalpy**

substituent: molecule; product; bond dissociation enthalpy (kJ/mol)
2-thienyl: COC(O)(O)Cc1cccs1; CO[C](O)Cc1cccs1 + [OH]; 437
phenyl: COC(O)(O)Cc1ccccc1; CO[C](O)Cc1ccccc1 + [OH]; 437
4-cyanophenyl: COC(O)(O)Cc1ccc(C#N)cc1; CO[C](O)Cc1ccc(C#N)cc1 + [OH]; 434
acetyl: COC(O)(O)CC(C)=O; CO[C](O)CC(C)=O + [OH]; 437
acetamido: COC(O)(O)CNC(C)=O; CO[C](O)CNC(C)=O + [OH]; 434
formyl: COC(O)(O)CC=O; CO[C](O)CC=O + [OH]; 428
H: COC(C)(O)O; CO[C](C)O + [OH]; 431

trifluoromethyl: N#Cc1cccnc1C(F)(F)F; N#Cc1cc[c]nc1C(F)(F)F + [H]; 456
ethyl: CCc1ncccc1C#N; CCc1n[c]ccc1C#N + [H]; 450
acetoxy: CC(=O)Oc1ncccc1C#N; CC(=O)Oc1n[c]ccc1C#N + [H]; 456
cyclopropyl: N#Cc1cccnc1C1CC1; N#Cc1cc[c]nc1C1CC1 + [H]; 449
bromo: N#Cc1cccnc1Br; N#Cc1cc[c]nc1Br + [H]; 455
methylsulfonyl: CS(=O)(=O)c1ncccc1C#N; CS(=O)(=O)c1n[c]ccc1C#N + [H]; 458
carbamoyl: N#Cc1cccnc1C(N)=O; N#Cc1cc[c]nc1C(N)=O + [H]; 455
acetyl: CC(=O)c1ncccc1C#N; CC(=O)c1n[c]ccc1C#N + [H]; 453
H: N#Cc1cccnc1; N#Cc1cc[c]nc1 + [H]; 452
acetamido: CC(=O)Nc1ncccc1C#N; CC(=O)Nc1n[c]ccc1C#N + [H]; 451
isopropyl: CC(C)c1ncccc1C#N; CC(C)c1n[c]ccc1C#N + [H]; 448
vinyl: C=Cc1ncccc1C#N; C=Cc1n[c]ccc1C#N + [H]; 449
dimethylamino: CN(C)c1ncccc1C#N; CN(C)c1n[c]ccc1C#N + [H]; 446
carboxy: N#Cc1cccnc1C(=O)O; N#Cc1cc[c]nc1C(=O)O + [H]; 459
aminomethyl: N#Cc1cccnc1CN; N#Cc1cc[c]nc1CN + [H]; 451
methyl: Cc1ncccc1C#N; Cc1n[c]ccc1C#N + [H]; 451
methoxycarbonyl: COC(=O)c1ncccc1C#N; COC(=O)c1n[c]ccc1C#N + [H]; 452
phenyl: N#Cc1cccnc1-c1ccccc1; N#Cc1cc[c]nc1-c1ccccc1 + [H]; 449
methylthio: CSc1ncccc1C#N; CSc1n[c]ccc1C#N + [H]; 452
cyano: N#Cc1cccnc1C#N; N#Cc1cc[c]nc1C#N + [H]; 456
methoxy: COc1ncccc1C#N; COc1n[c]ccc1C#N + [H]; 454
chloro: N#Cc1cccnc1Cl; N#Cc1cc[c]nc1Cl + [H]; 455
amino: N#Cc1cccnc1N; N#Cc1cc[c]nc1N + [H]; 451
tert-butyl: CC(C)(C)c1ncccc1C#N; CC(C)(C)c1n[c]ccc1C#N + [H]; 448
hydroxy: N#Cc1cccnc1O; N#Cc1cc[c]nc1O + [H]; 456
nitro: N#Cc1cccnc1[N+](=O)[O-]; N#Cc1cc[c]nc1[N+](=O)[O-] + [H]; 460
formyl: N#Cc1cccnc1C=O; N#Cc1cc[c]nc1C=O + [H]; 455
fluoro: N#Cc1cccnc1F; N#Cc1cc[c]nc1F + [H]; 458
benzyl: N#Cc1cccnc1Cc1ccccc1; N#Cc1cc[c]nc1Cc1ccccc1 + [H]; 451
hydroxymethyl: N#Cc1cccnc1CO; N#Cc1cc[c]nc1CO + [H]; 456
mercapto: N#Cc1cccnc1S; N#Cc1cc[c]nc1S + [H]; 452
ethynyl: C#Cc1ncccc1C#N; C#Cc1n[c]ccc1C#N + [H]; 452

**Proton affinity**

substituent: molecule; product; proton affinity (kJ/mol)
cyano: CC(C)NC(C#N)C(=O)O; CC(C)[NH2+]C(C#N)C(=O)O; 886
propargyl: C#CCC(NC(C)C)C(=O)O; C#CCC([NH2+]C(C)C)C(=O)O; 953
difluoromethyl: CC(C)NC(C(=O)O)C(F)F; CC(C)[NH2+]C(C(=O)O)C(F)F; 920
silyl: CC(C)NC([SiH3])C(=O)O; CC(C)[NH2+]C([SiH3])C(=O)O; 944
H: CC(C)NCC(=O)O; CC(C)[NH2+]CC(=O)O; 939
aminomethyl: CC(C)NC(CN)C(=O)O; CC(C)[NH2+]C(CN)C(=O)O; 974